## Calculated vibrations of CC(C)c1c(/C=N\O)ccc2noc(/C=N\C3CCCCCC3)c12, C19H25N3O2 (gas phase, harmonic)

Vibrational wavenumbers, cm⁻¹: 21, 29, 38, 51, 66, 72, 88, 99, 119, 147, 165, 174, 187, 210, 227, 239, 248, 269, 276, 279, 288, 314, 342, 374, 383, 406, 414, 429, 447, 467, 494, 521, 532, 551, 569, 580, 612, 631, 656, 685, 740, 757, 770, 789, 810, 835, 844, 846, 865, 872, 892, 901, 903, 923, 926, 933, 950, 962, 976, 977, 988, 1024, 1036, 1041, 1043, 1053, 1086, 1090, 1142, 1144, 1149, 1160, 1189, 1204, 1210, 1216, 1236, 1238, 1246, 1273, 1304, 1318, 1336, 1340, 1347, 1352, 1360, 1370, 1374, 1386, 1390, 1393, 1395, 1400, 1404, 1406, 1411, 1421, 1426, 1467, 1488, 1490, 1492, 1493, 1497, 1499, 1504, 1508, 1511, 1514, 1515, 1571, 1584, 1668, 1682, 1692, 2992, 3020, 3023, 3024, 3028, 3033, 3036, 3037, 3041, 3060, 3068, 3072, 3077, 3080, 3084, 3089, 3111, 3114, 3116, 3119, 3136, 3184, 3209, 3225, 3838
Zero-point energy: 1095 kJ/mol
Entropy at 298.15 K (vibrations below 60 cm^-1 counted as 60): 656.8 J/(mol K)
Rotational constants (GHz): 0.314, 0.176, 0.150